Calculated positions (Å), displacements from the relaxed shape (Å), forces (eV/Å, ±0.009) and work on the way back, half of force times distance (eV), distorted molecules. Atoms in the order of the SMILES, hydrogens last

Cc1cccc(CN(C)C)c1:

{"atoms": ["C", "C", "C", "C", "C", "C", "C", "N", "C", "C", "C", "H", "H", "H", "H", "H", "H", "H", "H", "H", "H", "H", "H", "H", "H", "H"],
 "positions": [[3.271, -1.28, -0.678], [2.139, -1.074, 0.105], [2.26, -1.281, 1.594], [1.153, -0.872, 2.436], [-0.043, -0.624, 1.796], [-0.315, -0.507, 0.407], [-1.555, -0.13, -0.023], [-1.547, 1.07, -1.016], [-2.744, 1.189, -1.764], [-1.155, 2.244, -0.211], [0.767, -0.752, -0.355], [3.804, -0.471, -0.7], [2.977, -1.601, -1.734], [3.975, -1.851, -0.285], [3.233, -1.477, 2.032], [1.147, -1.03, 3.563], [-1.067, -0.446, 2.483], [-1.89, -0.914, -0.716], [-2.306, -0.004, 0.697], [-2.566, 2.228, -2.372], [-3.554, 1.524, -1.145], [-2.908, 0.315, -2.328], [-1.136, 2.98, -0.888], [-0.335, 2.054, 0.317], [-1.874, 2.498, 0.479], [0.725, -0.649, -1.354]],
 "displacements": [[-0.013, -0.003, 0.012], [0.056, 0.011, -0.088], [0.071, -0.061, 0.015], [0.068, 0.144, 0.041], [0.1, 0.05, -0.039], [-0.043, 0.034, -0.05], [0.038, 0.056, 0.149], [-0.043, 0.074, 0.004], [0.008, 0.005, -0.029], [0.046, 0.069, 0.017], [-0.08, -0.004, -0.004], [-0.024, -0.132, 0.114], [-0.014, 0.02, -0.054], [0.002, 0.153, -0.021], [0.092, 0.011, 0.016], [-0.032, 0.091, 0.097], [-0.063, 0.064, 0.011], [0.04, 0.098, 0.084], [0.042, 0.048, 0.077], [0.108, 0.17, 0.009], [0.051, 0.188, -0.09], [0.049, 0.001, 0.027], [-0.024, -0.06, -0.004], [-0.076, 0.015, 0.02], [0.113, 0.113, -0.038], [-0.017, -0.017, 0.068]],
 "forces": [[-3.154, -2.136, -5.063], [-5.608, -0.37, 6.551], [-1.412, 2.244, -2.004], [0.995, -2.045, -0.35], [-4.233, 1.197, 2.166], [4.728, -0.916, 4.815], [-3.889, 1.234, -5.888], [2.336, -1.819, 2.842], [1.048, 4.574, -0.229], [-3.126, -2.662, -2.2], [4.67, -0.875, 1.175], [2.648, 5.35, -0.977], [0.785, 0.387, 1.283], [2.51, -3.701, 1.818], [-0.08, -0.225, -0.107], [0.259, 0.44, -1.711], [2.948, -0.392, -1.574], [-0.433, -0.188, 0.266], [-0.904, 0.274, 1.406], [-0.488, -2.719, 0.482], [-1.182, -0.491, 0.462], [-0.46, -0.653, -0.87], [0.9, 3.194, -2.165], [3.796, -0.621, 1.574], [-2.183, 0.557, 1.821], [-0.468, 0.365, -3.524]],
 "work": [[0.007], [0.447], [0.134], [0.121], [0.224], [0.238], [0.478], [0.112], [-0.019], [0.182], [0.187], [0.441], [0.036], [0.3], [0.006], [0.067], [0.114], [0.007], [-0.042], [0.255], [0.097], [0.023], [0.102], [0.133], [0.126], [0.119]]}

Sum of the work: 3.895 eV. Energy above the relaxed shape: 3.909 eV

CO/C=C\[C@@H]1C[C@H]1CN:

{"atoms": ["C", "O", "C", "C", "C", "C", "C", "C", "N", "H", "H", "H", "H", "H", "H", "H", "H", "H", "H", "H", "H", "H"],
 "positions": [[-2.094, -2.5, -0.152], [-0.873, -1.638, -0.249], [-0.58, -1.516, 1.086], [0.591, -0.976, 1.277], [1.426, -0.036, 0.244], [2.364, 1.071, 0.734], [0.745, 1.447, 0.3], [0.515, 2.062, -0.999], [-1.013, 1.645, -1.495], [-2.98, -2.227, 0.563], [-2.55, -2.423, -1.147], [-2.127, -3.454, 0.022], [-0.715, -2.21, 1.755], [1.095, -0.874, 2.238], [1.372, -0.369, -0.708], [2.474, 1.07, 1.569], [2.883, 1.161, 0.065], [0.105, 1.739, 1.327], [1.208, 1.953, -1.795], [0.599, 3.37, -0.975], [-1.288, 1.957, -2.335], [-0.991, 0.875, -1.37]],
 "displacements": [[0.12, -0.048, -0.012], [0.185, -0.006, -0.15], [-0.18, 0.152, -0.009], [-0.079, -0.075, -0.033], [0.229, -0.054, -0.035], [0.167, -0.017, 0.115], [-0.044, -0.027, 0.02], [0.061, -0.03, 0.045], [-0.095, -0.087, -0.096], [-0.051, -0.074, -0.065], [0.111, -0.109, -0.028], [-0.174, 0.048, 0.028], [0.084, 0.137, -0.085], [-0.051, 0.088, -0.041], [0.087, 0.042, 0.004], [-0.027, -0.102, -0.083], [-0.089, -0.138, 0.168], [-0.05, -0.039, 0.225], [0.007, 0.193, -0.017], [0.079, 0.191, 0.01], [-0.152, -0.068, 0.006], [0.028, 0.151, -0.011]],
 "forces": [[-3.021, 6.292, -2.783], [-4.201, -2.676, 1.661], [3.659, 2.612, -3.866], [4.795, 4.356, -0.112], [-4.473, 1.313, 5.206], [-16.132, -3.247, -6.812], [2.713, -1.719, 3.594], [-3.728, 4.921, -1.222], [3.846, 21.647, 1.825], [2.018, 0.901, -0.877], [0.087, 0.154, 0.151], [2.093, -5.703, 1.153], [-2.506, -3.835, 3.387], [-0.653, -0.539, 0.236], [0.614, -0.971, -2.938], [3.005, 0.428, 16.905], [10.823, 2.886, -11.675], [1.66, -0.914, -3.343], [0.867, -1.181, -0.399], [-0.785, -3.534, 0.33], [-0.64, 1.177, -3.49], [-0.041, -22.367, 3.068]],
 "work": [[0.316], [0.505], [0.113], [0.351], [0.639], [1.711], [0.001], [0.215], [1.212], [0.056], [0.006], [0.303], [0.512], [0.012], [0.0], [0.764], [1.661], [0.4], [0.108], [0.367], [0.002], [1.706]]}

Sum of the work: 10.958 eV. Energy above the relaxed shape: 10.421 eV

COC[C@@H]1CC[C@@H](C2CC2)C1=O:

{"atoms": ["C", "O", "C", "C", "C", "C", "C", "C", "C", "C", "C", "O", "H", "H", "H", "H", "H", "H", "H", "H", "H", "H", "H", "H", "H", "H", "H", "H"],
 "positions": [[0.086, -3.459, 1.864], [0.354, -2.354, 1.031], [-0.197, -2.531, -0.257], [-0.033, -1.234, -1.016], [1.391, -0.685, -1.128], [1.2, 0.834, -1.201], [0.074, 1.115, -0.205], [-0.642, 2.422, -0.354], [-1.337, 3.024, 0.828], [-0.074, 3.651, 0.304], [-0.824, -0.109, -0.348], [-1.981, -0.189, -0.015], [-0.99, -3.601, 1.992], [0.676, -3.194, 3.119], [0.515, -4.378, 1.45], [-1.263, -2.77, -0.181], [0.31, -3.356, -0.773], [-0.469, -1.363, -2.012], [1.93, -1.087, -1.984], [1.944, -0.943, -0.224], [2.106, 1.391, -0.975], [0.872, 1.125, -2.203], [0.485, 1.044, 0.811], [-1.119, 2.569, -1.315], [-2.269, 3.541, 0.658], [-1.285, 2.48, 1.76], [-0.153, 4.591, -0.219], [0.828, 3.528, 0.885]],
 "displacements": [[0.0, 0.0, 0.0], [0.0, 0.0, 0.0], [0.0, 0.0, 0.0], [0.0, 0.0, 0.0], [0.0, 0.0, 0.0], [0.0, 0.0, 0.0], [0.0, 0.0, 0.0], [0.0, 0.0, 0.0], [0.0, 0.0, 0.0], [0.0, 0.0, 0.0], [0.0, 0.0, 0.0], [0.0, 0.0, 0.0], [0.0, 0.0, 0.0], [0.136, 0.062, 0.29], [0.0, 0.0, 0.0], [0.0, 0.0, 0.0], [0.0, 0.0, 0.0], [0.0, 0.0, 0.0], [0.0, 0.0, 0.0], [0.0, 0.0, 0.0], [0.0, 0.0, 0.0], [0.0, 0.0, 0.0], [0.0, 0.0, 0.0], [0.0, 0.0, 0.0], [0.0, 0.0, 0.0], [0.0, 0.0, 0.0], [0.0, 0.0, 0.0], [0.0, 0.0, 0.0]],
 "forces": [[1.623, 0.923, 3.146], [0.084, -0.114, 0.419], [-0.048, -0.061, -0.04], [0.022, -0.021, 0.003], [0.027, -0.005, 0.021], [-0.032, -0.016, -0.015], [0.002, 0.0, 0.025], [-0.014, -0.001, -0.02], [-0.037, -0.004, 0.03], [0.011, 0.008, -0.016], [-0.036, 0.024, 0.014], [0.023, -0.003, -0.011], [0.09, 0.101, 0.275], [-1.921, -0.898, -4.058], [0.172, 0.071, 0.245], [-0.014, 0.001, -0.003], [0.004, -0.007, -0.01], [-0.004, -0.006, 0.005], [-0.008, 0.002, 0.007], [-0.004, 0.001, -0.011], [0.02, 0.01, 0.001], [0.003, 0.002, 0.0], [0.0, -0.005, -0.006], [0.008, 0.0, 0.009], [0.02, -0.008, 0.002], [0.002, 0.009, -0.019], [0.001, -0.004, 0.005], [0.005, 0.001, 0.004]],
 "work": [[0.0], [0.0], [0.0], [0.0], [0.0], [0.0], [0.0], [0.0], [0.0], [0.0], [0.0], [0.0], [0.0], [0.747], [0.0], [0.0], [0.0], [0.0], [0.0], [0.0], [0.0], [0.0], [0.0], [0.0], [0.0], [0.0], [0.0], [0.0]]}

Sum of the work: 0.747 eV. Energy above the relaxed shape: 1.011 eV

N[C@@H]1C(=O)N[C@H]1O:

{"atoms": ["N", "C", "C", "O", "N", "C", "O", "H", "H", "H", "H", "H", "H"],
 "positions": [[-1.368, 0.748, 0.928], [-0.61, -0.161, 0.116], [0.552, -0.705, 0.879], [0.711, -1.317, 1.889], [1.483, -0.262, -0.081], [0.467, 0.466, -0.757], [0.386, 0.22, -2.151], [-2.304, 0.968, 0.544], [-1.529, 0.355, 1.856], [-1.215, -0.889, -0.429], [2.467, -0.186, -0.014], [0.547, 1.599, -0.659], [0.432, -0.677, -2.329]],
 "displacements": [[0.019, -0.011, -0.025], [0.009, -0.017, -0.018], [-0.015, 0.051, -0.013], [0.019, 0.023, -0.045], [0.026, 0.035, -0.036], [-0.001, -0.021, 0.026], [-0.04, -0.026, 0.001], [-0.012, 0.017, -0.007], [0.004, 0.008, -0.011], [-0.018, 0.005, -0.014], [0.007, 0.03, -0.019], [-0.012, 0.037, -0.008], [0.033, 0.027, -0.04]],
 "forces": [[-1.311, 0.461, 0.365], [-0.702, 0.544, 0.164], [1.902, -1.168, -0.434], [-0.206, -0.106, 0.8], [-1.743, -0.948, 1.387], [0.073, 2.425, -2.467], [-0.075, 3.069, 0.745], [1.012, -0.273, 0.203], [0.142, 0.064, -0.347], [0.247, -0.174, -0.009], [0.752, 0.29, -0.04], [-0.25, -1.486, -0.119], [0.158, -2.698, -0.248]],
 "work": [[0.02], [0.009], [0.041], [0.021], [0.064], [0.058], [0.038], [0.009], [-0.002], [0.003], [-0.007], [0.026], [0.029]]}

Sum of the work: 0.307 eV. Energy above the relaxed shape: 0.314 eV